Geometry and vibrations (computed, gas phase, Å, at the energy minimum)

CC(=O)C[C@H]1C=CCC[C@H]1C, C10H16O:

27
C10H16O
C -0.2575 1.9293 1.9078
C 1.0111 -2.2369 -0.6314
H -2.2231 0.9178 0.4482
H 1.3319 -0.1289 -0.6682
C -0.6573 -0.4755 0.1528
H 0.3046 0.3758 3.3872
H 0.1829 -0.7410 -1.8367
C -1.2946 0.8932 -0.1325
C -1.6543 1.0996 -1.5969
H 2.5595 -3.5809 -1.2396
H -2.2142 0.2515 -1.9940
C 0.4957 -0.8214 -0.7906
H -2.2687 1.9922 -1.7136
C -0.1942 -0.5508 1.5841
O 0.3643 -3.1037 -0.0859
H 3.1258 -2.0314 -0.5791
C -0.4067 2.0171 0.3939
H -0.7640 1.2356 -2.2124
H 0.5777 1.9500 -0.0786
H 0.5568 2.5710 2.2501
H 0.0042 -1.5394 1.9783
H -0.8242 2.9852 0.1103
H -1.1623 2.3103 2.3921
C -0.0168 0.5197 2.3623
H 2.4675 -2.0810 -2.2059
C 2.3755 -2.5117 -1.2091
H -1.4196 -1.2457 0.0078

Harmonic vibrations (cm^-1): 44, 67, 105, 132, 146, 184, 232, 257, 282, 324, 369, 440, 459, 481, 500, 565, 603, 712, 743, 792, 820, 851, 891, 917, 948, 966, 987, 1006, 1013, 1032, 1060, 1083, 1117, 1138, 1152, 1183, 1197, 1228, 1245, 1269, 1316, 1333, 1339, 1376, 1384, 1385, 1400, 1406, 1412, 1426, 1458, 1474, 1483, 1486, 1500, 1504, 1513, 1700, 1775, 3005, 3014, 3022, 3025, 3029, 3039, 3042, 3060, 3070, 3075, 3100, 3106, 3113, 3153, 3162, 3182
Zero-point energy: 630.5 kJ/mol
Entropy at 298.15 K (vibrations below 60 cm^-1 counted as 60): 441.6 J/(mol K)
Rotational constants (GHz): 1.707, 0.729, 0.611

CC(=O)C[C@H]1C=CCC[C@@H]1C#N, C10H13NO:

25
C10H13NO
H -2.2399 2.0322 1.5051
H -0.4556 -0.3077 -1.7658
C -0.6234 1.2063 0.4759
H -0.5051 2.0836 -0.1466
C 1.2599 0.9397 -1.9937
C -0.5859 -0.9090 2.3547
C 1.3351 0.8224 -3.4931
H 0.3317 0.8836 -3.9158
N 1.6776 -3.0600 0.8102
C -1.5765 1.1818 1.4098
O 1.7750 1.8571 -1.3938
H 1.3110 0.3361 0.6297
C 0.3329 0.0737 0.2165
H 1.0768 -1.0901 -1.4494
H -0.8243 -1.8365 2.8732
C 0.5136 -0.1668 -1.2776
H -1.9374 0.4234 3.3683
C -1.7775 0.0383 2.3601
H 1.7443 -0.1481 -3.7737
H -1.0404 -1.5749 0.3656
C -0.1682 -1.2013 0.9116
C 0.8553 -2.2476 0.8571
H 1.9529 1.6181 -3.8965
H 0.2585 -0.4505 2.8725
H -2.6904 -0.5039 2.0958

Harmonic vibrations (cm^-1): 34, 69, 78, 103, 121, 142, 172, 274, 290, 293, 328, 422, 460, 470, 520, 546, 554, 618, 701, 734, 807, 834, 875, 892, 927, 974, 976, 996, 1037, 1046, 1070, 1099, 1111, 1130, 1180, 1204, 1226, 1234, 1255, 1296, 1320, 1336, 1365, 1383, 1386, 1398, 1409, 1429, 1456, 1475, 1486, 1487, 1501, 1702, 1776, 2288, 3018, 3021, 3024, 3042, 3045, 3052, 3063, 3074, 3106, 3115, 3164, 3165, 3187
Zero-point energy: 552.5 kJ/mol
Entropy at 298.15 K (vibrations below 60 cm^-1 counted as 60): 457.3 J/(mol K)
Rotational constants (GHz): 1.286, 0.667, 0.480

CC(=O)C[C@H]1C=CCC[C@@H]1C(C)=O, C11H16O2:

29
C11H16O2
H -0.2316 0.7461 -1.4063
C -1.4857 -0.5683 0.4550
H 2.1102 -2.6504 -0.0202
H -1.5248 -2.1936 1.8599
H -0.8520 3.9961 0.0749
C 0.1469 -2.0272 -0.6696
H -3.0454 -1.2621 1.7394
H -2.2216 3.2485 0.9382
C -0.4050 2.1305 1.0038
H 2.3415 0.9430 -1.8461
C 2.3090 -1.1169 -1.4936
H -0.3840 -1.9144 -1.6179
C 0.5320 0.4633 -0.6754
O -0.6011 1.7319 2.1350
H 1.1787 2.4994 -0.3919
H 0.5480 -0.8160 1.0614
H -1.6820 2.6107 -0.6326
H 1.5884 1.4136 0.9502
O -2.2402 0.0166 -0.2954
C -0.0101 -0.7222 0.1241
C 1.6140 -2.3247 -0.9396
C 1.8031 0.1137 -1.4004
H 1.7014 -3.1542 -1.6433
H 3.2548 -1.2633 -2.0002
C -1.9616 -1.2040 1.7301
H -0.3178 -2.8563 -0.1333
C -1.3594 3.0590 0.3072
H -1.6197 -0.5787 2.5562
C 0.8139 1.6796 0.2304

Harmonic vibrations (cm^-1): 52, 80, 90, 109, 111, 135, 140, 160, 178, 241, 274, 322, 381, 388, 428, 447, 523, 555, 587, 596, 616, 694, 733, 818, 848, 852, 892, 936, 960, 975, 985, 992, 1012, 1024, 1047, 1068, 1089, 1107, 1125, 1165, 1188, 1204, 1236, 1256, 1273, 1295, 1313, 1334, 1352, 1372, 1378, 1389, 1398, 1416, 1429, 1466, 1474, 1481, 1483, 1486, 1490, 1499, 1703, 1757, 1764, 3020, 3025, 3033, 3039, 3041, 3044, 3045, 3069, 3086, 3104, 3117, 3118, 3146, 3162, 3165, 3173
Zero-point energy: 655.3 kJ/mol
Entropy at 298.15 K (vibrations below 60 cm^-1 counted as 60): 482.8 J/(mol K)
Rotational constants (GHz): 1.161, 0.669, 0.507

CC(=O)C[C@H]1C=CCC[C@H]1C(N)=O, C10H15NO2:

28
C10H15NO2
O 1.5340 0.6241 -1.5074
H 2.1643 -1.9448 -1.8077
N -0.3196 1.5083 -2.4480
C 1.3305 -2.6472 -1.7773
H -1.3839 0.6041 3.6737
H 1.4489 0.8418 1.1677
H -1.1321 1.8129 -0.1059
C -1.3489 -0.2555 1.7717
H -0.6576 2.7391 2.2949
H -0.3078 -2.3178 0.6422
H -1.3169 1.5788 -2.3620
C 0.3947 1.0449 -1.3874
H 0.0380 1.2669 -3.3565
C 0.1050 -1.8805 -1.3703
C 0.6642 1.5870 1.0353
H 0.6353 1.9496 3.1615
C -0.0769 1.8124 2.3459
C -0.9040 -0.2692 0.3353
H 1.0495 -1.2331 0.4401
H 1.1881 -3.0941 -2.7563
H 1.1564 2.5033 0.7095
C -0.9944 0.6699 2.6652
H -1.7809 -0.4419 -0.2934
C 0.0421 -1.4444 0.0814
H -1.9991 -1.0678 2.0772
O -0.7945 -1.6360 -2.1471
H 1.5673 -3.4135 -1.0391
C -0.3018 1.1027 -0.0431

Harmonic vibrations (cm^-1): 65, 73, 89, 98, 142, 150, 175, 185, 241, 271, 332, 349, 380, 441, 463, 477, 508, 540, 569, 600, 648, 704, 732, 756, 821, 845, 857, 901, 922, 969, 990, 998, 1014, 1032, 1040, 1086, 1097, 1122, 1136, 1176, 1193, 1214, 1228, 1274, 1280, 1297, 1334, 1361, 1375, 1380, 1389, 1405, 1427, 1437, 1452, 1475, 1485, 1487, 1501, 1636, 1704, 1750, 1770, 3015, 3024, 3025, 3043, 3047, 3056, 3069, 3097, 3104, 3118, 3145, 3161, 3170, 3586, 3715
Zero-point energy: 629.4 kJ/mol
Entropy at 298.15 K (vibrations below 60 cm^-1 counted as 60): 471.9 J/(mol K)
Rotational constants (GHz): 1.212, 0.647, 0.526

CC(=O)C[C@H]1C=CCC[C@@H]1C(N)=O, C10H15NO2:

28
C10H15NO2
H 1.5474 1.6225 2.5885
C -1.8495 -1.4561 -0.2363
H -1.1318 -1.0307 2.3923
H 2.2643 1.7092 -0.9773
C 2.0064 1.4081 -1.9935
H -1.0126 1.9997 2.0130
H 0.4493 -1.6028 -1.7150
H -1.8703 -0.4743 -2.0347
C 0.4936 -0.7542 0.2725
O -2.1110 -2.4781 0.3745
C -0.5945 1.0612 2.3904
H -0.7033 1.0988 3.4756
C 0.8382 0.4654 -1.9447
C -0.9872 -0.3604 0.3674
H -2.4376 0.0353 1.9133
H 1.7595 2.2812 -2.5890
H 2.8763 0.8995 -2.4097
O -0.2176 0.7400 -2.4854
H -2.7810 -1.9520 -1.9621
H 0.5838 -1.7702 0.6712
H 2.4162 0.1238 0.9368
H 2.0587 -1.1178 -1.1641
C 1.0061 -0.8319 -1.1831
H -1.1435 0.5668 -0.1887
C 0.8623 0.9866 2.0408
C -1.3631 -0.1270 1.8275
C 1.3455 0.1615 1.1099
N -2.3044 -1.2042 -1.4901

Harmonic vibrations (cm^-1): 43, 67, 85, 118, 138, 148, 164, 197, 267, 289, 318, 361, 406, 440, 486, 500, 530, 531, 623, 643, 656, 705, 737, 760, 787, 852, 883, 893, 929, 964, 993, 1000, 1021, 1041, 1070, 1077, 1108, 1118, 1138, 1174, 1196, 1234, 1239, 1264, 1283, 1288, 1320, 1367, 1371, 1381, 1386, 1400, 1428, 1436, 1471, 1482, 1484, 1494, 1501, 1645, 1700, 1749, 1760, 3016, 3018, 3042, 3052, 3054, 3058, 3069, 3105, 3111, 3115, 3137, 3164, 3168, 3534, 3690
Zero-point energy: 630.9 kJ/mol
Entropy at 298.15 K (vibrations below 60 cm^-1 counted as 60): 469.9 J/(mol K)
Rotational constants (GHz): 0.927, 0.788, 0.511

CC(=O)C[C@H]1C=CCC[C@H]1C1CCC1, C13H20O:

34
C13H20O
C 0.6758 -1.5025 -0.2990
H -3.8337 1.8042 1.2609
H -1.7511 -0.5367 -0.1948
C -2.6555 1.3339 -0.4447
H -0.1150 -1.8713 0.3605
C -0.1425 0.9115 -0.4105
H 1.2678 3.6364 1.2328
C 0.3809 -1.9247 -1.7577
H -1.5631 0.5112 1.1948
C 0.1758 2.3121 0.0446
C 0.9833 -0.0504 -0.0013
H 2.7739 -2.0287 -0.5942
H 1.8172 -3.5947 -2.2902
C -1.5212 0.4920 0.1031
H -0.6577 -2.0106 -2.0727
H 2.9466 1.6210 1.3183
H -0.2087 0.9219 -1.5016
H -0.3850 3.1134 -0.4197
H -4.7493 1.7311 -0.2607
C 1.0903 2.5989 0.9745
C 1.9154 1.5635 1.6815
C 1.3697 0.1577 1.4603
H 1.9608 1.7940 2.7478
H 0.5191 -4.0269 -1.1644
C -3.9544 1.2703 0.3170
H 2.1107 -0.5865 1.7590
O -2.5356 2.0075 -1.4445
H -4.2088 0.2390 0.5606
C 1.8444 -2.5169 -0.2965
H 0.9087 -1.2734 -2.4563
H 2.0205 -3.0971 0.6068
H 0.4914 -0.0012 2.0928
H 1.8545 0.2249 -0.6106
C 1.1747 -3.2229 -1.4958

Harmonic vibrations (cm^-1): 40, 51, 85, 94, 104, 126, 139, 151, 181, 240, 263, 308, 352, 388, 436, 472, 482, 501, 568, 619, 643, 711, 742, 787, 798, 809, 850, 868, 901, 910, 932, 940, 962, 968, 982, 999, 1006, 1024, 1040, 1064, 1079, 1087, 1129, 1139, 1170, 1186, 1194, 1203, 1219, 1228, 1245, 1258, 1266, 1270, 1275, 1296, 1310, 1317, 1334, 1363, 1376, 1382, 1386, 1400, 1420, 1425, 1456, 1474, 1481, 1483, 1486, 1490, 1500, 1516, 1699, 1774, 2982, 3014, 3020, 3023, 3033, 3041, 3042, 3047, 3052, 3059, 3067, 3070, 3075, 3106, 3112, 3112, 3130, 3152, 3162, 3180
Zero-point energy: 797.5 kJ/mol
Entropy at 298.15 K (vibrations below 60 cm^-1 counted as 60): 498.6 J/(mol K)
Rotational constants (GHz): 0.838, 0.497, 0.357